Calculated positions (Å) and forces (eV/Å, ±0.009), distorted molecules. Atoms in the order of the SMILES, hydrogens last

CC(=O)N(C(=O)O)[N+](=O)[O-]:

Energy above the relaxed shape: 0.801 eV

14
positions, forces
C -0.915 -1.071 1.286 3.222 -2.595 1.627
C 0.105 -0.945 0.192 0.523 1.113 -2.312
O 0.809 -1.811 -0.323 -1.197 0.101 1.480
N 0.231 0.369 -0.392 -1.947 -0.785 2.325
C 1.003 0.822 -1.423 2.234 -0.562 -0.916
O 1.000 2.005 -1.667 0.444 -1.277 -0.648
O 1.803 -0.195 -1.963 -1.094 3.521 -0.296
N -0.610 1.545 0.239 -0.359 -2.858 -2.645
O -1.641 1.726 -0.370 0.687 0.581 0.975
O -0.131 1.954 1.225 0.102 1.301 1.386
H -0.447 -0.567 2.148 -0.341 0.100 -0.173
H -1.845 -0.636 1.100 -1.428 0.332 -0.508
H -0.877 -2.182 1.610 -0.690 1.819 -0.800
H 1.548 -1.012 -1.532 -0.157 -0.790 0.505

C=CCC(=O)/C=C(/O)OC(F)(F)F:

Energy above the relaxed shape: 0.655 eV

20
positions, forces
C -1.624 1.541 -1.047 0.002 0.048 0.029
C -1.736 0.220 -1.160 0.003 -0.029 0.008
C -1.711 -0.740 -0.003 0.244 0.124 0.049
C -0.717 -1.849 -0.286 1.674 -1.078 -0.335
O -1.102 -2.899 -0.769 -0.504 -0.022 -0.045
C 0.799 -1.781 -0.113 -5.120 8.782 3.920
C 1.403 -0.682 0.516 -0.032 -2.578 -1.351
O 2.736 -0.612 0.633 0.267 0.311 0.177
O 0.786 0.355 1.143 -0.206 -0.561 -0.247
C 1.369 1.593 1.122 0.123 0.107 -0.070
F 0.442 2.447 1.513 -0.005 -0.032 0.009
F 1.779 1.924 -0.092 -0.014 -0.011 0.021
F 2.393 1.684 1.953 -0.048 -0.023 -0.015
H -1.663 2.180 -1.917 -0.003 -0.003 0.007
H -1.503 2.017 -0.083 0.001 -0.016 -0.029
H -1.865 -0.227 -2.139 -0.002 -0.007 -0.012
H -1.485 -0.213 0.919 -0.007 0.013 0.014
H -2.679 -1.232 0.089 0.059 -0.048 -0.014
H 1.317 -2.513 -0.429 3.586 -5.022 -2.139
H 3.131 -1.312 0.106 -0.019 0.046 0.020